# Calculated vibrations (gas phase, harmonic)

## O=[N+]([O-])[C@H]1CCc2n[nH]cc21, C6H7N3O2

Vibrational wavenumbers, cm⁻¹: 37, 101, 105, 247, 282, 331, 414, 456, 532, 578, 650, 673, 690, 704, 744, 818, 839, 876, 916, 938, 975, 1030, 1052, 1061, 1120, 1183, 1197, 1224, 1267, 1302, 1328, 1338, 1348, 1403, 1454, 1474, 1481, 1496, 1524, 1612, 1626, 3072, 3075, 3124, 3138, 3143, 3274, 3682
Zero-point energy: 364.5 kJ/mol
Entropy at 298.15 K (vibrations below 60 cm^-1 counted as 60): 386.5 J/(mol K)
Rotational constants (GHz): 2.006, 0.994, 0.779

## O=[N+]([O-])[C@H]1CCc2nc[nH]c2C1, C7H9N3O2

Vibrational wavenumbers, cm⁻¹: 27, 72, 160, 180, 231, 283, 293, 342, 385, 482, 497, 549, 656, 666, 685, 715, 747, 789, 828, 855, 913, 945, 957, 975, 1015, 1093, 1108, 1126, 1157, 1167, 1230, 1239, 1267, 1293, 1307, 1325, 1362, 1380, 1398, 1406, 1419, 1482, 1493, 1498, 1510, 1534, 1610, 1653, 3039, 3041, 3057, 3085, 3094, 3107, 3125, 3261, 3673
Zero-point energy: 441.3 kJ/mol
Entropy at 298.15 K (vibrations below 60 cm^-1 counted as 60): 407.9 J/(mol K)
Rotational constants (GHz): 2.439, 0.573, 0.507

## O=[N+]([O-])[C@H]1CN[C@@H](C(F)(F)F)C1, C5H7F3N2O2

Vibrational wavenumbers, cm⁻¹: 27, 37, 66, 163, 210, 235, 264, 302, 337, 408, 449, 532, 550, 588, 625, 688, 730, 770, 796, 836, 902, 948, 998, 999, 1043, 1093, 1130, 1153, 1187, 1209, 1225, 1259, 1275, 1312, 1321, 1341, 1355, 1388, 1404, 1413, 1467, 1504, 1533, 1616, 3032, 3080, 3098, 3119, 3150, 3164, 3571
Zero-point energy: 364.3 kJ/mol
Entropy at 298.15 K (vibrations below 60 cm^-1 counted as 60): 427.2 J/(mol K)
Rotational constants (GHz): 2.014, 0.567, 0.525